# Geometry and vibrations (computed, gas phase, Å, at the energy minimum)

## COC(=O)/C=C/C=C/C(=O)OC, C8H10O4

22
COC(=O)/C=C/C=C/C(=O)OC C8H10O4
C 0.4934 -0.4729 -5.3677
O 0.9414 -0.1772 -4.0407
C 0.0074 -0.3523 -3.0915
O -1.1171 -0.7253 -3.3206
C 0.5484 -0.0299 -1.7558
C -0.2281 -0.1404 -0.6682
C 0.2388 0.1545 0.6678
C -0.5415 0.0447 1.7528
C -0.0044 0.3566 3.0924
O 1.1227 0.7164 3.3298
O -0.9453 0.1846 4.0352
C -0.5021 0.4612 5.3678
H 0.1776 -1.5105 -5.4353
H -0.3407 0.1703 -5.6352
H 1.3451 -0.2868 -6.0111
H 1.5789 0.2911 -1.6950
H -1.2534 -0.4671 -0.7983
H 1.2649 0.4775 0.8003
H -1.5731 -0.2718 1.6869
H -1.3552 0.2612 6.0052
H 0.3337 -0.1828 5.6276
H -0.1912 1.4989 5.4535

Frequencies (harmonic, cm-1): 32, 56, 66, 76, 147, 151, 152, 162, 194, 237, 260, 278, 313, 338, 382, 495, 519, 698, 737, 739, 756, 870, 906, 937, 946, 989, 1037, 1046, 1053, 1163, 1185, 1186, 1186, 1219, 1223, 1246, 1282, 1319, 1333, 1378, 1477, 1480, 1496, 1496, 1508, 1508, 1662, 1699, 1776, 1782, 3066, 3067, 3149, 3149, 3169, 3177, 3182, 3182, 3200, 3200
Zero-point energy: 108.2 kcal/mol
Entropy at 298.15 K (vibrations below 60 cm^-1 counted as 60): 475.6 J/(mol K)
Rotational constants (GHz): 5.007, 0.239, 0.229

## COC(=O)/C=C\C=C/C(=O)OC, C8H10O4

22
COC(=O)/C=C\C=C/C(=O)OC C8H10O4
C 1.1083 0.0935 -4.9088
O 1.3768 0.6626 -3.6239
C 0.6586 0.1288 -2.6193
O -0.1528 -0.7506 -2.7890
C 1.0263 0.7790 -1.3441
C 0.5075 0.4980 -0.1339
C -0.5144 -0.4990 0.1330
C -1.0336 -0.7772 1.3439
C -0.6613 -0.1280 2.6182
O 0.1587 0.7435 2.7874
O -1.3852 -0.6531 3.6233
C -1.1015 -0.0939 4.9093
H 1.7638 0.6116 -5.5986
H 1.3213 -0.9722 -4.9001
H 0.0665 0.2449 -5.1788
H 1.7833 1.5450 -1.4277
H 0.8742 1.0552 0.7154
H -0.8828 -1.0553 -0.7160
H -1.7946 -1.5391 1.4289
H -1.2973 0.9750 4.9077
H -0.0607 -0.2635 5.1726
H -1.7611 -0.6051 5.6004

Frequencies (harmonic, cm-1): 26, 39, 45, 91, 146, 153, 154, 168, 180, 248, 274, 308, 368, 371, 419, 506, 611, 655, 740, 771, 782, 851, 867, 893, 924, 1027, 1041, 1042, 1049, 1098, 1186, 1186, 1202, 1217, 1218, 1254, 1259, 1285, 1394, 1465, 1477, 1490, 1496, 1496, 1508, 1508, 1635, 1689, 1769, 1773, 3066, 3066, 3147, 3147, 3181, 3182, 3198, 3202, 3214, 3224
Zero-point energy: 108.6 kcal/mol
Entropy at 298.15 K (vibrations below 60 cm^-1 counted as 60): 469.5 J/(mol K)
Rotational constants (GHz): 4.449, 0.292, 0.275

## COC(=O)/C=C\C=C\C(=O)OC, C8H10O4

22
COC(=O)/C=C\C=C\C(=O)OC C8H10O4
C 3.8999 -0.0257 2.9168
O 3.2998 0.9605 2.0707
C 2.2018 0.5360 1.4192
O 1.7550 -0.5789 1.5364
C 1.6688 1.6259 0.5761
C 0.5750 1.5387 -0.2018
C -0.2897 0.3877 -0.3719
C -1.3529 0.4424 -1.1889
C -2.2342 -0.7299 -1.3630
O -2.1002 -1.7994 -0.8233
O -3.2310 -0.4487 -2.2217
C -4.1326 -1.5361 -2.4506
H 4.7564 0.4613 3.3675
H 4.2094 -0.8868 2.3307
H 3.1946 -0.3493 3.6776
H 2.2250 2.5511 0.6117
H 0.3012 2.4220 -0.7678
H -0.0713 -0.5226 0.1672
H -1.6024 1.3357 -1.7458
H -4.8666 -1.1625 -3.1547
H -4.6073 -1.8343 -1.5197
H -3.5986 -2.3871 -2.8649

Frequencies (harmonic, cm-1): 29, 38, 61, 95, 146, 155, 160, 160, 190, 233, 242, 303, 342, 374, 401, 470, 584, 677, 735, 761, 765, 843, 900, 912, 941, 1004, 1041, 1044, 1052, 1121, 1186, 1186, 1200, 1216, 1224, 1241, 1271, 1291, 1340, 1450, 1477, 1483, 1496, 1496, 1508, 1508, 1649, 1693, 1776, 1786, 3066, 3066, 3147, 3148, 3155, 3181, 3182, 3190, 3208, 3222
Zero-point energy: 108.4 kcal/mol
Entropy at 298.15 K (vibrations below 60 cm^-1 counted as 60): 478.3 J/(mol K)
Rotational constants (GHz): 3.225, 0.299, 0.275

## O=CNC(=O)NC(F)(F)F, C3H3F3N2O2

13
O=CNC(=O)NC(F)(F)F C3H3F3N2O2
O -1.5063 1.7872 0.0928
C -1.7821 0.9741 0.9483
N -1.1111 -0.1963 1.1758
C 0.0143 -0.7172 0.5060
O 0.4849 -1.7731 0.8403
N 0.4700 0.0780 -0.5029
C 1.5917 -0.2800 -1.2759
F 2.6945 -0.4082 -0.5469
F 1.4168 -1.4195 -1.9347
F 1.7916 0.6898 -2.1664
H -2.6221 1.1098 1.6385
H -1.4321 -0.7950 1.9189
H -0.0102 0.9504 -0.6938

Frequencies (harmonic, cm-1): 38, 84, 127, 136, 228, 259, 362, 400, 416, 531, 584, 592, 622, 654, 713, 776, 841, 936, 1005, 1038, 1158, 1194, 1233, 1282, 1324, 1434, 1496, 1579, 1770, 1829, 3043, 3489, 3629
Zero-point energy: 49.8 kcal/mol
Entropy at 298.15 K (vibrations below 60 cm^-1 counted as 60): 397.2 J/(mol K)
Rotational constants (GHz): 2.279, 0.929, 0.745

## CCOc1ccc([C@@H](N)F)cc1O, C9H12FNO2

25
CCOc1ccc([C@@H](N)F)cc1O C9H12FNO2
C -1.9812 -3.7138 1.2323
C -1.8772 -2.2641 0.8333
O -0.4985 -1.9702 0.6448
C -0.1751 -0.6916 0.2922
C -1.0657 0.3515 0.1013
C -0.5873 1.6139 -0.2552
C 0.7723 1.8259 -0.4273
C 1.3061 3.1919 -0.7727
N 2.3540 3.1237 -1.7178
F 0.2336 3.9855 -1.2315
C 1.6689 0.7705 -0.2369
C 1.1999 -0.4777 0.1212
O 2.0716 -1.5030 0.3047
H -3.0254 -3.9814 1.3839
H -1.4391 -3.8937 2.1582
H -1.5684 -4.3545 0.4559
H -2.4172 -2.0697 -0.0965
H -2.2819 -1.6110 1.6102
H -2.1271 0.1991 0.2235
H -1.2804 2.4262 -0.4051
H 1.6675 3.7117 0.1148
H 2.7075 4.0408 -1.9459
H 2.0612 2.6511 -2.5613
H 2.7306 0.9160 -0.3716
H 1.5513 -2.2770 0.5458

Frequencies (harmonic, cm-1): 34, 46, 106, 122, 122, 196, 210, 256, 272, 325, 332, 368, 392, 441, 454, 475, 507, 541, 572, 591, 662, 733, 764, 797, 802, 820, 844, 905, 927, 948, 952, 1002, 1089, 1111, 1145, 1161, 1190, 1193, 1226, 1240, 1279, 1309, 1311, 1325, 1359, 1390, 1406, 1435, 1446, 1495, 1498, 1510, 1532, 1558, 1643, 1668, 1678, 3022, 3053, 3066, 3075, 3135, 3139, 3212, 3213, 3230, 3528, 3626, 3790
Zero-point energy: 128.4 kcal/mol
Entropy at 298.15 K (vibrations below 60 cm^-1 counted as 60): 464.6 J/(mol K)
Rotational constants (GHz): 1.907, 0.383, 0.324

## Cl[C@@H](CCBr)c1ccncc1, C8H9BrClN

20
Cl[C@@H](CCBr)c1ccncc1 C8H9BrClN
Cl 0.4819 1.5401 2.4957
C -0.3539 0.4602 1.3298
C -1.4443 1.2641 0.6314
C -2.2128 0.4653 -0.3998
Br -3.1687 -1.0322 0.4036
C 0.6317 -0.1403 0.3683
C 1.5012 0.6457 -0.3837
C 2.3374 0.0274 -1.3021
N 2.3638 -1.2924 -1.5169
C 1.5306 -2.0356 -0.7890
C 0.6529 -1.5129 0.1567
H -0.8012 -0.3269 1.9307
H -0.9806 2.1108 0.1186
H -2.1241 1.6640 1.3828
H -1.5636 0.0280 -1.1520
H -2.9750 1.0710 -0.8775
H 1.5433 1.7170 -0.2438
H 3.0225 0.6173 -1.8969
H 1.5646 -3.1026 -0.9664
H -0.0055 -2.1679 0.7107

Frequencies (harmonic, cm-1): 33, 42, 94, 100, 177, 204, 246, 305, 382, 398, 429, 555, 567, 604, 674, 728, 762, 818, 845, 871, 886, 964, 983, 1005, 1007, 1015, 1091, 1098, 1111, 1157, 1208, 1228, 1241, 1259, 1275, 1302, 1351, 1376, 1391, 1447, 1477, 1485, 1531, 1612, 1646, 3042, 3100, 3109, 3121, 3172, 3175, 3177, 3196, 3199
Zero-point energy: 97.6 kcal/mol
Entropy at 298.15 K (vibrations below 60 cm^-1 counted as 60): 439.0 J/(mol K)
Rotational constants (GHz): 0.870, 0.448, 0.334